**Computed molecules in contact (isolated molecules, best geometry found, against the relaxed molecules far apart, ±0.1 kcal/mol)**

pair	binding energy (kcal/mol)	closest contact
N[C@@H]1N[C@@H]1S with methane, C	1.9	H···H 2.55 Å
dimethyl disulfide, CSSC with neopentane, CC(C)(C)C	2.6	H···H 2.49 Å
O[C@@H](Cl)CCCl with furan, c1ccoc1	4.6	H···C 2.40 Å
C=C[C@@](C)(N)O with toluene, Cc1ccccc1	5.6	H···C 2.69 Å
water, O with pyridine, c1ccncc1	6.9	H···N 1.95 Å
acetamide, CC(N)=O with acrolein, C=CC=O	8.6	H···O 1.95 Å

16
N[C@@H]1N[C@@H]1S and C, binding energy 1.9 kcal/mol
N -0.5253 1.4003 0.1791
C -0.4191 0.6004 -1.0052
N -1.6330 0.4222 -1.8107
C -1.1171 -0.7046 -1.0225
S -1.9734 -1.3438 0.4022
H -0.4863 2.3827 -0.0583
H 0.2511 1.2084 0.8003
H 0.4803 0.7000 -1.6037
H -2.4096 0.8310 -1.2985
H -0.7029 -1.5069 -1.6168
H -1.9229 -0.1940 1.0884
C 2.0889 -0.7581 1.1885
H 2.8258 -1.5463 1.3136
H 2.1350 -0.0903 2.0453
H 2.3115 -0.2039 0.2801
H 1.0970 -1.1971 1.1182

21
O[C@@H](Cl)CCCl and c1ccoc1, binding energy 4.6 kcal/mol
O -0.1516 0.4165 -1.1564
C -0.4796 -0.8954 -0.8831
Cl -2.2619 -1.1840 -1.1076
C 0.2837 -1.7962 -1.8253
C 1.7751 -1.6237 -1.6141
Cl 2.6873 -2.7440 -2.6626
H -0.5307 0.9843 -0.4744
H -0.3092 -1.1504 0.1623
H 0.0171 -1.5395 -2.8496
H -0.0053 -2.8298 -1.6460
H 2.0640 -1.8495 -0.5905
H 2.0963 -0.6190 -1.8641
C 0.1848 2.3384 1.8338
C -1.1793 2.3493 1.3906
C -1.6761 1.1179 1.6717
O -0.7226 0.3412 2.2520
C 0.4016 1.1027 2.3436
H 0.8998 3.1388 1.7752
H -1.7160 3.1626 0.9359
H -2.6321 0.6529 1.5187
H 1.2546 0.6271 2.7901